**Computed effects of one substituent (gas phase, 298.15 K, ±0.5 kcal/mol)**

Bond dissociation enthalpy:

substituent      molecule                   product                        bond dissociation enthalpy (kcal/mol)
vinyl            C=CC(N)C(=O)NCCO           C=C[CH]N + O=[C]NCCO           68.5
2-furyl          NC(C(=O)NCCO)c1ccco1       N[CH]c1ccco1 + O=[C]NCCO       69.3
isopropenyl      C=C(C)C(N)C(=O)NCCO        C=C(C)[CH]N + O=[C]NCCO        71.1
nitro            NC(C(=O)NCCO)[N+](=O)[O-]  N[CH][N+](=O)[O-] + O=[C]NCCO  72.6
carboxy          NC(C(=O)O)C(=O)NCCO        N[CH]C(=O)O + O=[C]NCCO        72.8
4-aminophenyl    Nc1ccc(C(N)C(=O)NCCO)cc1   N[CH]c1ccc(N)cc1 + O=[C]NCCO   73.0
trifluoromethyl  NC(C(=O)NCCO)C(F)(F)F      N[CH]C(F)(F)F + O=[C]NCCO      78.7
mercapto         NC(S)C(=O)NCCO             N[CH]S + O=[C]NCCO             80.1
methylsulfonyl   CS(=O)(=O)C(N)C(=O)NCCO    CS(=O)(=O)[CH]N + O=[C]NCCO    80.8
methylthio       CSC(N)C(=O)NCCO            CS[CH]N + O=[C]NCCO            80.9
tert-butyl       CC(C)(C)C(N)C(=O)NCCO      CC(C)(C)[CH]N + O=[C]NCCO      83.2
dimethylamino    CN(C)C(N)C(=O)NCCO         CN(C)[CH]N + O=[C]NCCO         83.4
cyclopropyl      NC(C(=O)NCCO)C1CC1         N[CH]C1CC1 + O=[C]NCCO         83.7
methoxymethyl    COCC(N)C(=O)NCCO           COC[CH]N + O=[C]NCCO           84.0
hydroxymethyl    NC(CO)C(=O)NCCO            N[CH]CO + O=[C]NCCO            84.3
isopropyl        CC(C)C(N)C(=O)NCCO         CC(C)[CH]N + O=[C]NCCO         84.8
aminomethyl      NCC(N)C(=O)NCCO            N[CH]CN + O=[C]NCCO            85.2
bromo            NC(Br)C(=O)NCCO            N[CH]Br + O=[C]NCCO            85.6
fluoro           NC(F)C(=O)NCCO             N[CH]F + O=[C]NCCO             86.5
hydroxy          NC(O)C(=O)NCCO             N[CH]O + O=[C]NCCO             88.3

substituent     molecule                        product                           bond dissociation enthalpy (kcal/mol)
dihydroxyboryl  NCc1cccc(B(O)O)c1               NCc1[c]c(B(O)O)ccc1 + [H]         110.2
dimethylamino   CN(C)c1cccc(CN)c1               CN(C)c1[c]c(CN)ccc1 + [H]         111.1
4-aminophenyl   NCc1cccc(-c2ccc(N)cc2)c1        NCc1[c]c(-c2ccc(N)cc2)ccc1 + [H]  112.1
phenyl          NCc1cccc(-c2ccccc2)c1           NCc1[c]c(-c2ccccc2)ccc1 + [H]     112.3
H               aminomethylbenzene, NCc1ccccc1  NCc1[c]cccc1 + [H]                112.4
benzyl          NCc1cccc(Cc2ccccc2)c1           NCc1[c]c(Cc2ccccc2)ccc1 + [H]     112.5
2-furyl         NCc1cccc(-c2ccco2)c1            NCc1[c]c(-c2ccco2)ccc1 + [H]      112.6
methoxy         COc1cccc(CN)c1                  COc1[c]c(CN)ccc1 + [H]            112.7
amino           NCc1cccc(N)c1                   NCc1[c]c(N)ccc1 + [H]             113.1
mercapto        NCc1cccc(S)c1                   NCc1[c]c(S)ccc1 + [H]             113.1
formyl          NCc1cccc(C=O)c1                 NCc1[c]c(C=O)ccc1 + [H]           113.4
hydroxy         NCc1cccc(O)c1                   NCc1[c]c(O)ccc1 + [H]             113.6
carboxy         NCc1cccc(C(=O)O)c1              NCc1[c]c(C(=O)O)ccc1 + [H]        113.7
chloro          NCc1cccc(Cl)c1                  NCc1[c]c(Cl)ccc1 + [H]            114.3
fluoro          NCc1cccc(F)c1                   NCc1[c]c(F)ccc1 + [H]             115.3
nitro           NCc1cccc([N+](=O)[O-])c1        NCc1[c]c([N+](=O)[O-])ccc1 + [H]  115.6

Oxidation of the sulfur atom with hydrogen peroxide with OO:

substituent        molecule                      product                               reaction enthalpy (kcal/mol)
mercapto           O=C(O)CCSC(=O)CS              O=C(O)CCS(=O)C(=O)CS + O              -43.3
carboxy            O=C(O)CCSC(=O)CC(=O)O         O=C(O)CCS(=O)C(=O)CC(=O)O + O         -42.8
dimethylphosphino  CP(C)CC(=O)SCCC(=O)O          CP(C)CC(=O)S(=O)CCC(=O)O + O          -42.1
methoxycarbonyl    COC(=O)CC(=O)SCCC(=O)O        COC(=O)CC(=O)S(=O)CCC(=O)O + O        -42.0
4-cyanophenyl      N#Cc1ccc(CC(=O)SCCC(=O)O)cc1  N#Cc1ccc(CC(=O)S(=O)CCC(=O)O)cc1 + O  -41.6
ethynyl            C#CCC(=O)SCCC(=O)O            C#CCC(=O)S(=O)CCC(=O)O + O            -41.0